**Calculated vibrations (gas phase, harmonic)**

COC(=O)c1cccc(C)c1, C9H10O2:

Frequencies (harmonic, cm-1): 19, 46, 107, 147, 163, 200, 217, 285, 350, 378, 431, 486, 502, 540, 681, 695, 758, 800, 826, 890, 923, 952, 1002, 1005, 1018, 1038, 1068, 1118, 1139, 1186, 1187, 1219, 1239, 1317, 1325, 1343, 1419, 1463, 1481, 1496, 1498, 1506, 1509, 1525, 1635, 1659, 1778, 3041, 3065, 3109, 3131, 3147, 3174, 3178, 3192, 3197, 3224
Zero-point energy: 4.651 eV
Entropy at 298.15 K (vibrations below 60 cm^-1 counted as 60): 426.0 J/(mol K)
Rotational constants (GHz): 2.598, 0.659, 0.529

FC(F)(F)[C@@H]1CCCc2ccccc21, C11H11F3:

Frequencies (harmonic, cm-1): 46, 70, 92, 179, 204, 269, 298, 306, 337, 377, 436, 471, 478, 517, 539, 583, 602, 627, 697, 734, 754, 784, 822, 840, 881, 893, 902, 967, 972, 1002, 1025, 1060, 1073, 1109, 1141, 1148, 1176, 1179, 1194, 1199, 1223, 1248, 1269, 1286, 1317, 1336, 1359, 1378, 1382, 1393, 1406, 1482, 1488, 1500, 1511, 1534, 1629, 1655, 3017, 3043, 3062, 3062, 3077, 3108, 3116, 3169, 3185, 3195, 3208
Zero-point energy: 5.432 eV
Entropy at 298.15 K (vibrations below 60 cm^-1 counted as 60): 436.6 J/(mol K)
Rotational constants (GHz): 1.110, 0.613, 0.455

O[C@@H]([C@@H]1CCC[C@@H](F)[C@H]1Cl)[C@@H](C(F)(F)F)[C@@](O)(Cl)Oc1nn[nH]n1, C11H14Cl2F4N4O3:

Frequencies (harmonic, cm-1): 21, 30, 36, 52, 71, 88, 95, 116, 128, 134, 163, 176, 190, 202, 228, 240, 250, 275, 298, 308, 317, 321, 346, 363, 387, 406, 418, 423, 435, 470, 479, 529, 538, 550, 579, 585, 593, 642, 660, 728, 739, 758, 768, 784, 823, 836, 866, 882, 896, 931, 950, 974, 1002, 1029, 1032, 1055, 1060, 1091, 1099, 1102, 1113, 1122, 1157, 1163, 1167, 1175, 1199, 1207, 1221, 1234, 1260, 1272, 1275, 1286, 1308, 1319, 1336, 1344, 1352, 1364, 1371, 1380, 1385, 1398, 1401, 1410, 1418, 1431, 1459, 1492, 1500, 1508, 1511, 1572, 3029, 3039, 3057, 3059, 3061, 3091, 3094, 3099, 3110, 3126, 3131, 3660, 3797, 3821
Zero-point energy: 7.553 eV
Entropy at 298.15 K (vibrations below 60 cm^-1 counted as 60): 648.5 J/(mol K)
Rotational constants (GHz): 0.304, 0.155, 0.137

O[C@@H]([C@@H]1CCC[C@H](F)[C@@H]1Cl)[C@H](C(F)(F)F)[C@@](O)(Cl)Oc1nn[nH]n1, C11H14Cl2F4N4O3:

Frequencies (harmonic, cm-1): 22, 30, 44, 46, 58, 72, 76, 106, 114, 147, 162, 174, 192, 204, 227, 239, 259, 281, 300, 312, 324, 342, 344, 349, 361, 406, 417, 426, 469, 511, 527, 539, 551, 577, 582, 630, 648, 665, 684, 703, 719, 737, 766, 818, 851, 860, 872, 891, 915, 930, 942, 964, 980, 1005, 1036, 1050, 1071, 1073, 1079, 1104, 1112, 1122, 1138, 1151, 1168, 1182, 1200, 1208, 1222, 1249, 1256, 1270, 1277, 1288, 1300, 1302, 1326, 1340, 1350, 1364, 1367, 1372, 1387, 1394, 1400, 1409, 1425, 1439, 1478, 1497, 1498, 1499, 1510, 1552, 3027, 3036, 3042, 3059, 3060, 3093, 3101, 3107, 3112, 3119, 3148, 3527, 3661, 3824
Zero-point energy: 7.547 eV
Entropy at 298.15 K (vibrations below 60 cm^-1 counted as 60): 651.6 J/(mol K)
Rotational constants (GHz): 0.239, 0.198, 0.134